## Electron affinities of radicals, calculated (gas phase, 298.15 K, ±0.02 eV)

radical,anion,electron affinity (eV)
N#Cc1nccc([S])n1,N#Cc1nccc([S-])n1,3.661
[NH]CC=CC=CCO,[NH-]CC=CC=CCO,1.153
NCC=CC=CC[O],NCC=CC=CC[O-],2.109
[C]#CC=CC(C=O)SC,[C-]#CC=CC(C=O)SC,3.401
C#CC=C[C](C=O)SC,C#CC=C[C-](C=O)SC,2.521
[CH2]C(=O)c1cc(F)no1,[CH2-]C(=O)c1cc(F)no1,2.624